Distorted molecules: calculated positions (Å), displacements from the relaxed shape (Å), forces (eV/Å, ±0.009) and work on the way back, half of force times distance (eV); atoms in the order of the SMILES, hydrogens last

C=C(/C=C\C1CCC1)CCl

atom x y z dx dy dz Fx Fy Fz work
C1 1.539 -0.030 -1.763 0.000 0.000 0.000 -0.017 0.003 0.011 0.000
C2 0.342 0.502 -2.037 0.000 0.000 0.000 -0.014 -0.013 0.002 0.000
C3 -0.923 -0.007 -1.490 0.000 0.000 0.000 -0.017 -0.005 0.000 0.000
C4 -1.157 -0.344 -0.213 0.000 0.000 0.000 0.011 -0.007 -0.017 0.000
C5 -0.215 -0.238 0.929 0.000 0.000 0.000 0.065 0.054 -0.002 0.000
C6 -0.782 0.174 2.310 0.000 0.000 0.000 0.008 -0.015 0.016 0.000
C7 0.205 -0.815 2.965 0.000 0.000 0.000 0.050 0.034 0.013 0.000
C8 0.296 -1.540 1.606 0.000 0.000 0.000 2.395 2.534 0.239 0.000
C9 0.238 1.650 -2.991 0.000 0.000 0.000 0.006 0.000 0.013 0.000
Cl10 -0.355 3.126 -2.159 0.000 0.000 0.000 0.000 0.005 -0.002 0.000
H11 1.634 -0.899 -1.129 0.000 0.000 0.000 -0.003 0.001 0.003 0.000
H12 2.442 0.389 -2.184 0.000 0.000 0.000 0.024 -0.001 -0.012 0.000
H13 -1.746 -0.076 -2.195 0.000 0.000 0.000 0.018 0.008 0.011 0.000
H14 -2.149 -0.715 0.030 0.000 0.000 0.000 -0.008 -0.001 -0.001 0.000
H15 0.634 0.395 0.673 0.000 0.000 0.000 -0.012 0.013 -0.001 0.000
H16 -0.726 1.224 2.585 0.000 0.000 0.000 -0.002 0.007 -0.002 0.000
H17 -1.811 -0.170 2.418 0.000 0.000 0.000 -0.005 -0.005 -0.002 0.000
H18 1.146 -0.327 3.214 0.000 0.000 0.000 -0.014 0.007 0.011 0.000
H19 -0.138 -1.386 3.825 0.000 0.000 0.000 0.002 0.001 -0.017 0.000
H20 1.261 -1.928 1.284 0.000 0.000 0.000 0.060 0.052 0.004 0.000
H21 -0.392 -2.267 1.535 0.059 0.063 0.007 -2.538 -2.671 -0.255 0.160
H22 1.201 1.898 -3.425 0.000 0.000 0.000 0.001 0.006 -0.003 0.000
H23 -0.481 1.448 -3.781 0.000 0.000 0.000 -0.008 -0.007 -0.009 0.000

Sum of the work: 0.160 eV. Energy above the relaxed shape: 0.148 eV

C=C/C=C(\NC(C)=O)C(=O)C#N

atom x y z dx dy dz Fx Fy Fz work
C1 -0.007 0.863 3.102 0.017 0.085 -0.134 -4.649 -1.324 1.274 0.181
C2 0.305 0.351 1.895 0.078 -0.031 -0.085 -3.848 1.332 2.288 0.268
C3 -0.752 0.010 1.043 0.097 -0.020 -0.043 -6.076 -0.908 -0.273 0.280
C4 -0.859 -0.466 -0.236 -0.113 -0.046 -0.050 7.285 2.610 1.774 0.516
N5 0.395 -0.412 -0.974 -0.030 0.140 -0.034 -3.914 -7.506 -3.584 0.406
C6 1.295 0.520 -1.130 -0.057 0.059 -0.009 3.080 -1.130 -2.110 0.112
C7 2.477 0.114 -2.348 0.140 -0.088 -0.115 -6.302 0.194 2.123 0.572
O8 1.296 1.496 -0.460 -0.071 0.030 -0.011 0.627 2.415 0.882 -0.009
C9 -1.858 -1.043 -0.998 0.070 -0.122 -0.104 -2.885 12.616 25.965 2.221
O10 -1.929 -1.469 -1.912 -0.051 -0.043 0.085 -0.536 -13.066 -27.258 0.864
C11 -3.207 -0.771 -0.231 0.016 0.061 -0.035 -7.627 -0.561 4.135 0.150
N12 -4.327 -0.791 0.332 -0.073 -0.027 0.007 6.894 0.264 -3.494 0.267
H13 -1.108 0.851 3.673 -0.070 -0.016 0.069 2.422 0.137 -2.508 0.172
H14 0.615 1.008 3.900 -0.163 -0.016 -0.016 2.462 0.712 1.223 0.216
H15 1.260 0.319 1.684 0.019 0.004 0.065 4.558 -0.386 -1.584 0.009
H16 -1.850 0.091 1.546 0.002 -0.008 0.056 2.684 -0.201 -0.922 0.022
H17 0.266 -1.305 -1.806 -0.060 -0.109 -0.094 1.239 3.736 2.950 0.379
H18 2.234 -0.914 -2.583 -0.147 -0.068 -0.062 1.035 -0.042 -0.056 0.073
H19 3.302 0.497 -1.911 -0.016 -0.043 0.002 3.062 0.530 0.756 0.035
H20 1.960 0.780 -2.990 -0.081 -0.014 0.107 0.489 0.580 -1.581 0.108

Sum of the work: 6.843 eV. Energy above the relaxed shape: 6.741 eV